Conformers (computed, gas phase, atoms numbered as in the SMILES, hydrogens last, machine-learned potential, ±0.1 kcal/mol):

C/C(O)=C\CO:

{"conformer": "1", "shape": "C1-C2-O3-H10 -179°; C2-C4-C5-O6 -113°; C4-C5-O6-H14 49°", "relative_energy_kcal_per_mol": 0.00}
{"conformer": "2", "shape": "C1-C2-O3-H10 -179°; C2-C4-C5-O6 -78°; C4-C5-O6-H14 -42°", "relative_energy_kcal_per_mol": 0.82}
{"conformer": "3", "shape": "C1-C2-O3-H10 -180°; C2-C4-C5-O6 110°; C4-C5-O6-H14 169°", "relative_energy_kcal_per_mol": 1.28}
{"conformer": "4", "shape": "C1-C2-O3-H10 1°; C2-C4-C5-O6 -72°; C4-C5-O6-H14 -43°", "relative_energy_kcal_per_mol": 2.12}
{"conformer": "5", "shape": "C1-C2-O3-H10 5°; C2-C4-C5-O6 -106°; C4-C5-O6-H14 -167°", "relative_energy_kcal_per_mol": 3.08}

14
C/C(O)=C\CO conformer 1, 0.00 kcal/mol
C 0.706 -0.416 -1.531
C -0.502 0.072 -0.806
O -1.572 0.097 -1.657
C -0.599 0.452 0.474
C 0.505 0.437 1.476
O 0.283 -0.523 2.508
H 1.563 -0.523 -0.876
H 0.958 0.278 -2.332
H 0.485 -1.378 -1.990
H -2.338 0.425 -1.180
H -1.570 0.771 0.841
H 1.469 0.264 0.996
H 0.565 1.393 1.993
H 0.047 -1.349 2.081

14
C/C(O)=C\CO conformer 2, 0.82 kcal/mol
C -1.204 1.161 -0.220
C 0.256 0.927 -0.056
O 0.917 2.107 0.129
C 0.877 -0.259 -0.075
C 0.171 -1.566 -0.260
O -0.484 -2.039 0.918
H -1.383 1.785 -1.096
H -1.584 1.697 0.649
H -1.748 0.228 -0.317
H 1.856 1.925 0.214
H 1.951 -0.284 0.079
H -0.613 -1.491 -1.010
H 0.885 -2.313 -0.613
H 0.103 -1.878 1.658

14
C/C(O)=C\CO conformer 3, 1.28 kcal/mol
C 0.601 -1.641 0.384
C 0.458 -0.249 0.896
O 0.867 -0.190 2.200
C 0.009 0.827 0.242
C -0.447 0.857 -1.172
O -1.862 1.060 -1.190
H 0.088 -2.322 1.061
H 1.653 -1.924 0.369
H 0.187 -1.755 -0.611
H 0.765 0.713 2.513
H -0.057 1.766 0.783
H 0.048 1.679 -1.698
H -0.187 -0.069 -1.687
H -2.124 1.247 -2.093

14
C/C(O)=C\CO conformer 4, 2.12 kcal/mol
C 1.338 0.706 -0.348
C 0.668 -0.202 0.629
O 1.372 -0.452 1.776
C -0.533 -0.767 0.478
C -1.399 -0.548 -0.723
O -1.978 0.758 -0.782
H 0.722 0.867 -1.227
H 2.299 0.289 -0.655
H 1.522 1.678 0.112
H 2.194 0.040 1.753
H -0.900 -1.392 1.282
H -2.185 -1.305 -0.746
H -0.832 -0.645 -1.648
H -2.287 0.972 0.100

C/C(O)=C/N:

{"conformer": "1", "shape": "C1-C2-O3-H9 180°; C2-C4-N5-H11 -120°", "relative_energy_kcal_per_mol": 0.00}
{"conformer": "2", "shape": "C1-C2-O3-H9 -8°; C2-C4-N5-H11 -17°", "relative_energy_kcal_per_mol": 2.92}

12
C/C(O)=C/N conformer 1, 0.00 kcal/mol
C 1.537 0.093 0.964
C 0.157 0.136 0.417
O -0.752 0.651 1.280
C -0.208 -0.280 -0.802
N -1.594 -0.159 -1.158
H 1.872 1.099 1.215
H 2.222 -0.341 0.240
H 1.560 -0.500 1.878
H -1.593 0.622 0.795
H 0.521 -0.691 -1.487
H -2.004 -1.058 -1.371
H -1.720 0.428 -1.971

12
C/C(O)=C/N conformer 2, 2.92 kcal/mol
C 1.085 -0.893 0.895
C 0.289 0.014 0.025
O 0.967 1.060 -0.576
C -1.010 -0.117 -0.252
N -1.692 0.699 -1.169
H 1.874 -1.392 0.329
H 0.447 -1.656 1.333
H 1.558 -0.338 1.710
H 1.856 1.096 -0.223
H -1.565 -0.938 0.174
H -1.179 1.544 -1.372
H -2.630 0.922 -0.875

C/C(O)=C/N(C)C:

{"conformer": "1", "shape": "C1-C2-O3-H11 -180°; C2-C4-N5-C6 -118°", "relative_energy_kcal_per_mol": 0.00}
{"conformer": "2", "shape": "C1-C2-O3-H11 -15°; C2-C4-N5-C6 -28°", "relative_energy_kcal_per_mol": 7.03}

18
C/C(O)=C/N(C)C conformer 1, 0.00 kcal/mol
C 0.883 2.628 -0.446
C 0.502 1.343 0.195
O 0.658 1.339 1.543
C 0.042 0.259 -0.442
N -0.279 -0.899 0.330
C 0.548 -2.037 -0.053
C -1.694 -1.234 0.222
H 0.724 2.580 -1.520
H 0.289 3.442 -0.032
H 1.931 2.849 -0.248
H 0.376 0.448 1.811
H -0.088 0.245 -1.520
H 0.318 -2.887 0.588
H 0.379 -2.335 -1.097
H 1.597 -1.778 0.068
H -1.916 -2.085 0.865
H -1.979 -1.494 -0.807
H -2.292 -0.385 0.543

18
C/C(O)=C/N(C)C conformer 2, 7.03 kcal/mol
C -2.470 -0.209 -1.004
C -1.079 0.246 -0.710
O -0.559 1.156 -1.610
C -0.409 -0.139 0.386
N 0.851 0.241 0.864
C 1.835 0.672 -0.114
C 1.411 -0.736 1.780
H -3.162 0.636 -1.006
H -2.809 -0.929 -0.265
H -2.525 -0.686 -1.987
H -1.113 1.151 -2.392
H -0.948 -0.798 1.051
H 1.462 1.512 -0.686
H 2.735 0.976 0.418
H 2.099 -0.134 -0.811
H 1.719 -1.660 1.271
H 0.679 -0.989 2.544
H 2.283 -0.308 2.271